One bond to hydrogen stretched or pressed: computed positions (Å) and forces (eV/Å, ±0.009); atoms in the order of the SMILES, hydrogens last

molecule,bond,relaxed length (Å),length (Å),"force on H, away from its neighbour (eV/Å)",energy above the relaxed shape (eV)
C[S@](=O)/C=C/CC(C)(C)C,C5–H15,1.08,1.00,3.83,0.15
O=[N+]([O-])c1ccc([C@H]2N[C@H]2Cl)cc1,N9–H17,1.01,0.89,7.92,0.42
CC(=O)Cc1ccc(S)cc1,C1–H12,1.09,1.41,-4.53,1.00
CC(=O)Nc1cnn[nH]1,N9–H15,1.00,1.21,-4.99,0.62
COC(=O)/C=C/C=C/C=C/CN,C11–H22,1.09,1.31,-3.79,0.51
O/C=C\C=N\CCl,C6–H13,1.09,1.00,3.64,0.14

# C[S@](=O)/C=C/CC(C)(C)C

C1: at (1.85, 2.21, 2.71); force (-0.01, 0.01, 0.00)
S2: at (2.87, 1.50, 1.41); force (-0.02, -0.01, -0.03)
O3: at (2.76, 2.40, 0.24); force (0.00, -0.03, 0.02)
C4: at (1.81, 0.11, 1.09); force (0.00, -0.05, 0.10)
C5: at (1.27, -0.04, -0.11); force (-0.70, -2.55, 2.47)
C6: at (0.40, -1.19, -0.51); force (-0.02, -0.06, 0.05)
C7: at (-1.04, -0.79, -0.91); force (0.00, 0.02, 0.01)
C8: at (-1.80, -2.06, -1.26); force (0.02, -0.03, 0.01)
C9: at (-1.01, 0.14, -2.12); force (0.03, -0.01, 0.00)
C10: at (-1.73, -0.09, 0.26); force (0.01, 0.01, -0.01)
H11: at (2.36, 3.11, 3.06); force (0.00, -0.01, 0.00)
H12: at (0.88, 2.46, 2.29); force (0.01, 0.00, 0.00)
H13: at (1.76, 1.50, 3.53); force (0.00, 0.00, 0.00)
H14: at (1.70, -0.60, 1.91); force (0.00, 0.00, 0.01)
H15: at (1.47, 0.67, -0.79); force (0.72, 2.69, -2.63)
H16: at (0.34, -1.91, 0.31); force (0.00, 0.00, -0.01)
H17: at (0.85, -1.70, -1.36); force (0.00, 0.00, 0.00)
H18: at (-2.83, -1.82, -1.55); force (-0.02, 0.00, -0.01)
H19: at (-1.33, -2.58, -2.09); force (0.00, 0.00, 0.00)
H20: at (-1.84, -2.74, -0.41); force (0.00, 0.01, -0.01)
H21: at (-2.03, 0.37, -2.44); force (-0.01, 0.00, 0.00)
H22: at (-0.50, -0.34, -2.96); force (-0.01, 0.01, 0.01)
H23: at (-0.51, 1.08, -1.90); force (0.00, 0.00, 0.00)
H24: at (-1.23, 0.84, 0.52); force (0.01, 0.00, 0.01)
H25: at (-1.74, -0.72, 1.15); force (0.00, -0.01, 0.01)
H26: at (-2.76, 0.15, 0.00); force (-0.01, 0.00, 0.00)

# O=[N+]([O-])c1ccc([C@H]2N[C@H]2Cl)cc1

O1: at (-2.51, 1.34, -3.32); force (0.00, 0.00, 0.01)
N2: at (-2.72, 0.71, -2.29); force (-0.01, 0.01, -0.01)
O3: at (-3.80, 0.24, -1.98); force (0.01, -0.01, 0.00)
C4: at (-1.60, 0.52, -1.37); force (0.00, 0.02, -0.03)
C5: at (-1.80, -0.22, -0.21); force (0.02, 0.00, 0.00)
C6: at (-0.74, -0.40, 0.66); force (0.00, -0.01, 0.02)
C7: at (0.51, 0.17, 0.37); force (0.01, 0.02, -0.02)
C8: at (1.66, -0.01, 1.28); force (-0.10, -0.11, 0.04)
N9: at (1.42, -0.69, 2.57); force (-4.08, -2.96, -5.98)
C10: at (2.25, -1.34, 1.59); force (-0.14, 0.00, 0.00)
Cl11: at (1.62, -2.81, 0.87); force (0.00, -0.01, -0.02)
C12: at (0.68, 0.91, -0.79); force (0.00, 0.01, -0.01)
C13: at (-0.38, 1.09, -1.68); force (0.01, -0.01, 0.00)
H14: at (-2.77, -0.64, -0.01); force (-0.02, -0.01, 0.00)
H15: at (-0.86, -0.97, 1.57); force (0.00, 0.00, 0.00)
H16: at (2.38, 0.80, 1.27); force (0.01, 0.02, 0.03)
H17: at (1.91, -0.34, 3.23); force (4.28, 3.04, 5.93)
H18: at (3.31, -1.42, 1.75); force (0.01, 0.01, 0.03)
H19: at (1.64, 1.35, -1.01); force (-0.01, -0.01, 0.00)
H20: at (-0.27, 1.66, -2.59); force (0.00, 0.00, 0.01)

# CC(=O)Cc1ccc(S)cc1

C1: at (-2.41, -0.60, 1.58); force (3.15, 1.18, 1.29)
C2: at (-2.34, -0.73, 0.08); force (0.37, 0.07, 0.08)
O3: at (-3.18, -0.26, -0.65); force (-0.04, 0.00, 0.10)
C4: at (-1.12, -1.45, -0.48); force (-0.03, -0.01, 0.03)
C5: at (0.08, -0.54, -0.43); force (0.02, 0.04, -0.05)
C6: at (1.13, -0.76, 0.46); force (-0.01, -0.05, 0.01)
C7: at (2.21, 0.11, 0.52); force (0.02, 0.03, -0.02)
C8: at (2.25, 1.23, -0.31); force (0.00, -0.02, 0.00)
S9: at (3.65, 2.29, -0.17); force (0.00, -0.01, 0.00)
C10: at (1.21, 1.46, -1.20); force (0.02, 0.02, 0.00)
C11: at (0.13, 0.58, -1.25); force (-0.03, -0.04, 0.01)
H12: at (-1.17, -0.16, 2.10); force (-3.96, -1.43, -1.66)
H13: at (-2.61, -1.58, 2.01); force (0.26, 0.05, 0.12)
H14: at (-3.21, 0.08, 1.86); force (0.22, 0.13, 0.10)
H15: at (-1.35, -1.74, -1.50); force (0.01, 0.00, -0.02)
H16: at (-0.93, -2.35, 0.11); force (0.00, 0.01, 0.01)
H17: at (1.11, -1.63, 1.11); force (0.00, 0.01, -0.01)
H18: at (3.02, -0.09, 1.21); force (0.00, 0.00, 0.00)
H19: at (3.29, 3.14, -1.14); force (0.00, 0.01, 0.00)
H20: at (1.23, 2.32, -1.85); force (0.00, 0.00, 0.00)
H21: at (-0.68, 0.78, -1.94); force (0.02, 0.00, 0.00)

# CC(=O)Nc1cnn[nH]1

C1: at (0.09, 2.62, 0.31); force (-0.01, 0.01, 0.00)
C2: at (0.12, 1.26, -0.34); force (-0.04, -0.12, 0.18)
O3: at (0.31, 1.11, -1.54); force (0.04, 0.08, -0.20)
N4: at (-0.07, 0.20, 0.50); force (0.03, 0.12, -0.05)
C5: at (-0.08, -1.12, 0.10); force (0.02, 0.05, -0.09)
C6: at (-0.26, -2.29, 0.80); force (-0.01, -0.03, 0.06)
N7: at (-0.17, -3.33, -0.07); force (-0.02, -0.02, 0.12)
N8: at (0.05, -2.87, -1.27); force (0.03, 0.11, -0.14)
N9: at (0.11, -1.52, -1.18); force (0.76, 2.53, -3.93)
H10: at (-0.69, 3.21, -0.17); force (0.00, 0.00, 0.00)
H11: at (1.05, 3.11, 0.12); force (0.00, 0.00, 0.00)
H12: at (-0.09, 2.58, 1.38); force (0.01, -0.01, -0.02)
H13: at (-0.21, 0.38, 1.48); force (0.00, 0.01, -0.01)
H14: at (-0.43, -2.44, 1.85); force (0.00, 0.01, -0.02)
H15: at (0.30, -0.80, -2.13); force (-0.80, -2.74, 4.10)

# COC(=O)/C=C/C=C/C=C/CN

C1: at (-2.97, -0.49, -5.25); force (-0.01, 0.03, 0.02)
O2: at (-1.83, -0.30, -4.41); force (0.00, -0.01, 0.03)
C3: at (-2.10, -0.36, -3.09); force (-0.01, 0.01, -0.03)
O4: at (-3.21, -0.54, -2.65); force (0.01, -0.01, 0.00)
C5: at (-0.88, -0.16, -2.29); force (0.03, 0.01, -0.06)
C6: at (-0.94, -0.17, -0.95); force (-0.02, 0.00, 0.06)
C7: at (0.21, 0.03, -0.10); force (0.02, 0.00, 0.01)
C8: at (0.13, 0.01, 1.25); force (-0.03, 0.02, 0.02)
C9: at (1.26, 0.21, 2.12); force (0.03, 0.00, -0.03)
C10: at (1.18, 0.20, 3.46); force (0.08, -0.17, 0.22)
C11: at (2.32, 0.39, 4.41); force (0.19, -2.52, 1.79)
N12: at (3.64, 0.62, 3.85); force (-0.08, -0.24, 0.12)
H13: at (-2.59, -0.42, -6.27); force (0.00, 0.00, -0.01)
H14: at (-3.42, -1.46, -5.07); force (0.00, -0.01, 0.00)
H15: at (-3.71, 0.28, -5.06); force (0.01, -0.02, -0.01)
H16: at (0.04, 0.00, -2.83); force (-0.02, -0.01, 0.01)
H17: at (-1.90, -0.33, -0.48); force (0.01, 0.00, -0.01)
H18: at (1.17, 0.19, -0.57); force (0.01, 0.00, -0.01)
H19: at (-0.84, -0.15, 1.72); force (0.02, 0.00, -0.01)
H20: at (2.23, 0.37, 1.65); force (0.02, -0.01, -0.01)
H21: at (0.21, 0.03, 3.92); force (0.02, 0.01, 0.00)
H22: at (2.39, -0.65, 5.20); force (-0.23, 3.03, -2.27)
H23: at (2.08, 1.23, 5.07); force (0.02, -0.19, 0.12)
H24: at (3.64, 1.45, 3.26); force (-0.04, 0.05, 0.01)
H25: at (3.92, -0.15, 3.26); force (-0.01, 0.02, 0.02)

# O/C=C\C=N\CCl

O1: at (1.69, -0.61, 1.37); force (0.00, 0.00, -0.01)
C2: at (0.59, -0.39, 2.06); force (0.00, 0.00, 0.00)
C3: at (-0.59, 0.02, 1.53); force (-0.01, 0.01, -0.01)
C4: at (-0.74, 0.24, 0.12); force (0.01, 0.00, -0.05)
N5: at (0.25, 0.08, -0.70); force (0.08, -0.03, 0.10)
C6: at (-0.02, 0.34, -2.08); force (3.15, -1.41, 0.50)
Cl7: at (-0.01, -1.19, -3.01); force (0.01, -0.02, -0.01)
H8: at (1.47, -0.43, 0.41); force (-0.01, 0.00, 0.00)
H9: at (0.71, -0.56, 3.12); force (0.00, 0.00, 0.01)
H10: at (-1.43, 0.17, 2.18); force (0.00, 0.00, 0.00)
H11: at (-1.71, 0.57, -0.25); force (-0.01, 0.00, 0.01)
H12: at (0.77, 0.95, -2.50); force (0.05, -0.04, 0.02)
H13: at (-0.91, 0.77, -2.24); force (-3.27, 1.50, -0.56)